# Vibrations, computed (gas phase, harmonic)

## C[C@@H](Cl)[C@@H]1C[C@@H](Cl)[C@H](NN)[C@@H](B(O)O)SCN1, C8H18BCl2N3O2S

Vibrational wavenumbers, cm⁻¹: 16, 42, 59, 78, 86, 104, 133, 149, 172, 181, 216, 233, 238, 250, 276, 291, 292, 328, 344, 352, 371, 381, 393, 430, 445, 489, 512, 526, 550, 609, 631, 673, 697, 712, 742, 770, 829, 847, 872, 912, 920, 934, 955, 1002, 1028, 1032, 1052, 1063, 1084, 1095, 1118, 1131, 1148, 1154, 1165, 1186, 1202, 1212, 1231, 1250, 1275, 1286, 1312, 1330, 1333, 1339, 1349, 1370, 1378, 1389, 1392, 1408, 1420, 1449, 1462, 1483, 1498, 1503, 1505, 1507, 1672, 3001, 3035, 3049, 3050, 3055, 3080, 3090, 3110, 3113, 3128, 3131, 3148, 3455, 3469, 3523, 3548, 3582, 3845
Zero-point energy: 180.5 kcal/mol
Entropy at 298.15 K (vibrations below 60 cm^-1 counted as 60): 582.2 J/(mol K)
Rotational constants (GHz): 0.393, 0.256, 0.209

## C[C@@H](Cl)[C@@H]1C[C@H](Cl)[C@@H](NN)[C@H](B(O)O)SCN1, C8H18BCl2N3O2S

Vibrational wavenumbers, cm⁻¹: 31, 41, 64, 72, 94, 117, 139, 155, 184, 194, 205, 215, 240, 244, 264, 284, 300, 316, 338, 351, 390, 396, 430, 440, 456, 493, 509, 528, 599, 602, 634, 665, 671, 691, 748, 792, 806, 844, 881, 909, 923, 949, 964, 984, 1021, 1032, 1036, 1061, 1077, 1095, 1104, 1130, 1146, 1153, 1169, 1183, 1195, 1210, 1237, 1256, 1275, 1296, 1320, 1325, 1333, 1339, 1342, 1358, 1381, 1391, 1394, 1400, 1418, 1448, 1475, 1485, 1493, 1500, 1508, 1512, 1672, 2996, 3024, 3042, 3044, 3050, 3096, 3102, 3107, 3123, 3126, 3126, 3144, 3457, 3475, 3500, 3582, 3603, 3844
Zero-point energy: 180.6 kcal/mol
Entropy at 298.15 K (vibrations below 60 cm^-1 counted as 60): 579.3 J/(mol K)
Rotational constants (GHz): 0.420, 0.251, 0.201

## C[C@@H](Cl)[C@@H]1C[C@H](Cl)[C@H](NN)[C@H](B(O)O)SCN1, C8H18BCl2N3O2S

Vibrational wavenumbers, cm⁻¹: 21, 43, 54, 63, 82, 93, 119, 122, 160, 175, 204, 212, 223, 238, 259, 273, 277, 313, 334, 346, 357, 380, 385, 458, 470, 491, 511, 577, 607, 623, 635, 653, 661, 686, 720, 729, 753, 796, 840, 863, 911, 951, 958, 971, 999, 1024, 1036, 1043, 1057, 1074, 1101, 1131, 1138, 1152, 1175, 1182, 1184, 1225, 1253, 1269, 1272, 1284, 1295, 1319, 1324, 1337, 1339, 1348, 1374, 1379, 1389, 1409, 1423, 1438, 1461, 1469, 1491, 1508, 1516, 1524, 1693, 3000, 3022, 3046, 3056, 3063, 3076, 3085, 3107, 3123, 3125, 3129, 3146, 3471, 3523, 3537, 3565, 3801, 3857
Zero-point energy: 180.1 kcal/mol
Entropy at 298.15 K (vibrations below 60 cm^-1 counted as 60): 592.8 J/(mol K)
Rotational constants (GHz): 0.495, 0.229, 0.186